# Reaction enthalpies from bond strengths (computed, isolated molecules, 298.15 K, bond dissociation enthalpies in kcal/mol, ±0.5 kcal/mol)

C=CC=C(C)O + [H][H] → C + C=CC=CO
Broken: C-C in C=CC=C(C)O 103.3, H-H in [H][H] 104.1
Formed: C-H in C 104.7, C-H in C=CC=CO 110.0
ΔH = 207.4 - 214.7 = -7.3 kcal/mol

CCC1CC(=O)N(N)C1 + CCl → CCCC1CC(=O)N(N)C1 + Cl
Broken: C-H in CCC1CC(=O)N(N)C1 101.8, C-Cl in CCl 83.6
Formed: C-C in CCCC1CC(=O)N(N)C1 89.9, H-Cl in Cl 103.0
ΔH = 185.4 - 192.9 = -7.5 kcal/mol